Effects of one substituent (calculated, isolated molecules, 298.15 K, ±2 kJ/mol)

Bond dissociation enthalpy

substituent: molecule | product | bond dissociation enthalpy (kJ/mol)
methylthio: CSC(C)CCOC(C)=O | [CH2]C(CCOC(C)=O)SC + [H] | 420.3
benzyl: CC(=O)OCCC(C)Cc1ccccc1 | [CH2]C(CCOC(C)=O)Cc1ccccc1 + [H] | 422.5
ethyl: CCC(C)CCOC(C)=O | [CH2]C(CC)CCOC(C)=O + [H] | 425.0
acetyl: CC(=O)OCCC(C)C(C)=O | [CH2]C(CCOC(C)=O)C(C)=O + [H] | 425.7
methylsulfonyl: CC(=O)OCCC(C)S(C)(=O)=O | [CH2]C(CCOC(C)=O)S(C)(=O)=O + [H] | 426.0
cyclopropyl: CC(=O)OCCC(C)C1CC1 | [CH2]C(CCOC(C)=O)C1CC1 + [H] | 427.0
carbamoyl: CC(=O)OCCC(C)C(N)=O | [CH2]C(CCOC(C)=O)C(N)=O + [H] | 427.9
carboxy: CC(=O)OCCC(C)C(=O)O | [CH2]C(CCOC(C)=O)C(=O)O + [H] | 428.0
vinyl: C=CC(C)CCOC(C)=O | [CH2]C(C=C)CCOC(C)=O + [H] | 429.7
acetoxy: CC(=O)OCCC(C)OC(C)=O | [CH2]C(CCOC(C)=O)OC(C)=O + [H] | 431.4
cyano: CC(=O)OCCC(C)C#N | [CH2]C(C#N)CCOC(C)=O + [H] | 431.9
fluoro: CC(=O)OCCC(C)F | [CH2]C(F)CCOC(C)=O + [H] | 433.3

substituent: molecule | product | bond dissociation enthalpy (kJ/mol)
aminomethyl: CSc1cccc(CCCN)c1 | CSc1cc[c]c(CCCN)c1 + [H] | 468.2
acetyl: CSc1cccc(CCC(C)=O)c1 | CSc1cc[c]c(CCC(C)=O)c1 + [H] | 472.9
carbamoyl: CSc1cccc(CCC(N)=O)c1 | CSc1cc[c]c(CCC(N)=O)c1 + [H] | 473.0
dimethylamino: CSc1cccc(CCN(C)C)c1 | CSc1cc[c]c(CCN(C)C)c1 + [H] | 473.1
methoxycarbonyl: COC(=O)CCc1cccc(SC)c1 | COC(=O)CCc1[c]ccc(SC)c1 + [H] | 473.2
methylthio: CSCCc1cccc(SC)c1 | CSCCc1[c]ccc(SC)c1 + [H] | 473.5
cyclopropyl: CSc1cccc(CCC2CC2)c1 | CSc1cc[c]c(CCC2CC2)c1 + [H] | 473.6
amino: CSc1cccc(CCN)c1 | CSc1cc[c]c(CCN)c1 + [H] | 473.6
methyl: CCCc1cccc(SC)c1 | CCCc1[c]ccc(SC)c1 + [H] | 473.7
hydroxy: CSc1cccc(CCO)c1 | CSc1cc[c]c(CCO)c1 + [H] | 474.1
trifluoromethyl: CSc1cccc(CCC(F)(F)F)c1 | CSc1cc[c]c(CCC(F)(F)F)c1 + [H] | 474.6
bromo: CSc1cccc(CCBr)c1 | CSc1cc[c]c(CCBr)c1 + [H] | 474.7

Deprotonation enthalpy

substituent: molecule | product | deprotonation enthalpy (kJ/mol)
fluoro: NCCOC(=O)C(O)F | NCCOC(=O)C([O-])F | 1440.0
cyano: N#CC(O)C(=O)OCCN | N#CC([O-])C(=O)OCCN | 1445.6
trifluoromethyl: NCCOC(=O)C(O)C(F)(F)F | NCCOC(=O)C([O-])C(F)(F)F | 1456.3
methoxycarbonyl: COC(=O)C(O)C(=O)OCCN | COC(=O)C([O-])C(=O)OCCN | 1480.6
ethynyl: C#CC(O)C(=O)OCCN | C#CC([O-])C(=O)OCCN | 1485.5
amino: NCCOC(=O)C(N)O | NCCOC(=O)C(N)[O-] | 1487.8
dimethylamino: CN(C)C(O)C(=O)OCCN | CN(C)C([O-])C(=O)OCCN | 1494.7
tert-butyl: CC(C)(C)C(O)C(=O)OCCN | CC(C)(C)C([O-])C(=O)OCCN | 1499.9
benzyl: NCCOC(=O)C(O)Cc1ccccc1 | NCCOC(=O)C([O-])Cc1ccccc1 | 1508.0
isopropyl: CC(C)C(O)C(=O)OCCN | CC(C)C([O-])C(=O)OCCN | 1521.6
cyclopropyl: NCCOC(=O)C(O)C1CC1 | NCCOC(=O)C([O-])C1CC1 | 1529.6
H: NCCOC(=O)CO | NCCOC(=O)C[O-] | 1547.4